Enthalpies of isomers of C11H9F3N2O2 (computed, gas phase, 298.15 K, ±1.2 kJ/mol):

isomer: enthalpy above the lowest of these (kJ/mol)
Nc1ccc([C@H]2C(=O)NC(=O)[C@@H]2C(F)(F)F)cc1: 0.0
Nc1ccc([C@H]2C(=O)NC(=O)[C@H]2C(F)(F)F)cc1: 13.3